**Computed conformers (gas phase, atoms numbered as in the SMILES, hydrogens last, ±0.1 kcal/mol)**

N#Cc1nc2ccc(C3CC3)cc2[nH]1:

{"conformer": "1", "shape": "C7-C8-C9-C10 36°", "relative_energy_kcal_per_mol": 0.00}
{"conformer": "2", "shape": "C7-C8-C9-C10 145°", "relative_energy_kcal_per_mol": 0.26}
{"conformer": "3", "shape": "C7-C8-C9-C10 146°", "relative_energy_kcal_per_mol": 0.81}

CC(C)/C(=C/Cl)C1CC1:

{"conformer": "1", "shape": "C1-C2-C4-C5 -119°; C2-C4-C7-C8 121°", "relative_energy_kcal_per_mol": 0.00}
{"conformer": "2", "shape": "C1-C2-C4-C5 123°; C2-C4-C7-C8 -69°", "relative_energy_kcal_per_mol": 1.07}

CC(C)NC(=O)NN:

{"conformer": "1", "shape": "C1-C2-N4-C5 -159°; C2-N4-C5-O6 9°; N4-C5-N7-N8 -16°; C5-N7-N8-H18 -98°", "relative_energy_kcal_per_mol": 0.00}
{"conformer": "2", "shape": "C1-C2-N4-C5 -162°; C2-N4-C5-O6 11°; N4-C5-N7-N8 -168°; C5-N7-N8-H18 21°", "relative_energy_kcal_per_mol": 0.34}
{"conformer": "3", "shape": "C1-C2-N4-C5 -172°; C2-N4-C5-O6 -157°; N4-C5-N7-N8 167°; C5-N7-N8-H18 -20°", "relative_energy_kcal_per_mol": 1.93}
{"conformer": "4", "shape": "C1-C2-N4-C5 66°; C2-N4-C5-O6 -9°; N4-C5-N7-N8 169°; C5-N7-N8-H18 -20°", "relative_energy_kcal_per_mol": 2.06}

CC(=O)[C@@H]1CCC[C@@H](C(C)C)N1:

{"conformer": "1", "shape": "C1-C2-C4-C5 -45°; C7-C8-C9-C10 -69°; C2 on C4 axial; C9 on C8 equatorial", "relative_energy_kcal_per_mol": 0.00}
{"conformer": "2", "shape": "C1-C2-C4-C5 -44°; C7-C8-C9-C10 -179°; C2 on C4 axial; C9 on C8 equatorial", "relative_energy_kcal_per_mol": 0.02}
{"conformer": "3", "shape": "C1-C2-C4-C5 168°; C7-C8-C9-C10 -179°; C2 on C4 axial; C9 on C8 equatorial", "relative_energy_kcal_per_mol": 1.05}
{"conformer": "4", "shape": "C1-C2-C4-C5 -42°; C7-C8-C9-C10 -64°; C2 on C4 equatorial; C9 on C8 axial", "relative_energy_kcal_per_mol": 1.29}
{"conformer": "5", "shape": "C1-C2-C4-C5 59°; C7-C8-C9-C10 -63°; C2 on C4 equatorial; C9 on C8 axial", "relative_energy_kcal_per_mol": 2.44}

CC(=O)[C@@H]1CCC[C@H](C(C)C)N1:

{"conformer": "1", "shape": "C1-C2-C4-C5 -41°; C7-C8-C9-C10 -179°; C2 on C4 equatorial; C9 on C8 equatorial", "relative_energy_kcal_per_mol": 0.00}
{"conformer": "2", "shape": "C1-C2-C4-C5 -42°; C7-C8-C9-C10 -63°; C2 on C4 equatorial; C9 on C8 equatorial", "relative_energy_kcal_per_mol": 0.22}
{"conformer": "3", "shape": "C1-C2-C4-C5 -87°; C7-C8-C9-C10 176°; C2 on C4 equatorial; C9 on C8 equatorial", "relative_energy_kcal_per_mol": 0.65}
{"conformer": "4", "shape": "C1-C2-C4-C5 52°; C7-C8-C9-C10 -178°; C2 on C4 equatorial; C9 on C8 equatorial", "relative_energy_kcal_per_mol": 1.20}
{"conformer": "5", "shape": "C1-C2-C4-C5 56°; C7-C8-C9-C10 -61°; C2 on C4 equatorial; C9 on C8 equatorial", "relative_energy_kcal_per_mol": 1.29}